# Electron affinities of radicals, calculated (isolated molecules, 298.15 K, machine-learned potential, ±1.9 kJ/mol)

radical: anion; electron affinity (kJ/mol)
[S]C1=NNCC1: [S-]C1=NNCC1; 210
SC1=N[N]CC1: SC1=N[N-]CC1; 135
c1ccc(C2=N[N]CC2)cc1: c1ccc(C2=N[N-]CC2)cc1; 151
c1coc(C2=N[N]CC2)c1: c1coc(C2=N[N-]CC2)c1; 135
c1csc(C2=N[N]CC2)c1: c1csc(C2=N[N-]CC2)c1; 149
[C]#CCn1cccc1: [C-]#CCn1cccc1; 315
[C]#Cn1cccc1: [C-]#Cn1cccc1; 288